## Enthalpies of isomers (calculated, isolated molecules, 298.15 K, ±1.2 kJ/mol)

### C15H24N2O2S3

isomer: enthalpy above the lowest of these (kJ/mol)
C[C@@]1(S[C@@H]2CCCc3c2c[nH]c3S(N)(=O)=O)CCCCCS1: 15
C[C@@]1(S[C@H]2CCCc3c2c[nH]c3S(N)(=O)=O)CCCCCS1: 0

### C20H25N3

C(=N/c1cccc2ccnnc12)/[C@@H]1CC[C@H]2CCCCC[C@H]2C1: 22
C(=N/c1cccc2ccnnc12)/[C@@H]1CC[C@@H]2CCCCC[C@H]2C1: 13
C(=N/c1cccc2ccnnc12)/[C@@H]1CC[C@@H]2CCCCC[C@@H]2C1: 11
C(=N/c1cccc2ccnnc12)/[C@@H]1CC[C@H]2CCCCC[C@@H]2C1: 0

### C9H9N5O

N[C@@H](/C=C\c1ccnnn1)c1ccno1: 5
N[C@@H](/C=C/c1ccnnn1)c1ccno1: 0

### C11H9NO3S

O=C(Cc1cccs1)O/N=C/c1ccco1: 8
O=C(Cc1cccs1)O/N=C\c1ccco1: 0

### C4H8N2O2Si

NC(=O)CC(=O)/N=C/[SiH3]: 0
NC(=O)CC(=O)/N=C\[SiH3]: 0

### C17H35N3

CC(C)(CN)[C@@H]1CNC[C@@H](CCN2CCCCCC2)C1: 22
CC(C)(CN)[C@@H]1CNC[C@H](CCN2CCCCCC2)C1: 0